Distorted molecules: calculated positions (Å) and forces (kcal/mol/Å, ±0.2); atoms in the order of the SMILES, hydrogens last

# C=CCOC(=O)Cc1cccs1

Energy above the relaxed shape: 6.4 kcal/mol

{"atoms": ["C", "C", "C", "O", "C", "O", "C", "C", "C", "C", "C", "S", "H", "H", "H", "H", "H", "H", "H", "H", "H", "H"],
 "positions": [[-1.97, -0.94, -0.663], [-2.714, -0.268, 0.279], [-2.321, 0.915, 1.105], [-0.976, 1.329, 0.848], [-0.028, 0.735, 1.595], [-0.248, -0.023, 2.501], [1.351, 1.121, 1.108], [1.666, 0.368, -0.151], [2.009, -0.952, -0.264], [2.151, -1.371, -1.614], [1.909, -0.36, -2.502], [1.508, 1.096, -1.698], [-2.305, -1.725, -1.17], [-0.934, -0.535, -0.824], [-3.721, -0.627, 0.46], [-2.433, 0.693, 2.165], [-2.938, 1.777, 0.856], [2.061, 0.861, 1.888], [1.384, 2.195, 0.934], [2.141, -1.597, 0.592], [2.423, -2.371, -1.913], [1.955, -0.393, -3.576]],
 "forces": [[41.7, 124.3, 85.8], [12.5, -34.7, -35.8], [3.6, -3.0, -4.9], [0.4, 0.7, -0.2], [1.0, -0.5, 0.4], [-0.3, 0.3, -0.1], [-0.7, -0.4, -0.2], [-0.1, -0.5, -0.2], [0.0, 0.8, -0.1], [0.1, 0.1, -0.5], [0.1, -0.1, 0.8], [-0.2, -0.3, -0.1], [-31.2, -69.8, -44.5], [-25.1, -17.7, -2.8], [-1.9, 1.9, 2.6], [-0.2, -0.7, -0.1], [-0.1, -0.5, -0.3], [0.1, 0.0, 0.2], [0.2, 0.3, -0.1], [0.1, -0.3, 0.3], [-0.1, 0.0, 0.0], [0.0, 0.1, -0.4]]}

Bond to hydrogen, length, relaxed length, force on H away from its neighbour:
C1–H13 0.993 1.079 88.5
C1–H14 1.124 1.081 -29.1
C2–H15 1.084 1.084 1.6
C3–H16 1.089 1.089 0.1
C3–H17 1.089 1.089 -0.3
C7–H18 1.086 1.086 0.2
C7–H19 1.089 1.089 0.3
C9–H20 1.080 1.080 0.4
C10–H21 1.079 1.079 0.0
C11–H22 1.075 1.075 0.4

# C=Cc1ccc(S(C)(=O)=O)o1

Energy above the relaxed shape: 5.5 kcal/mol

{"atoms": ["C", "C", "C", "C", "C", "C", "S", "C", "O", "O", "O", "H", "H", "H", "H", "H", "H", "H", "H"],
 "positions": [[2.738, -1.329, 1.269], [1.505, -1.527, 1.748], [0.326, -0.838, 1.278], [-0.983, -0.907, 1.663], [-1.701, 0.01, 0.842], [-0.77, 0.567, 0.026], [-0.934, 1.795, -1.203], [-0.642, 0.863, -2.707], [-2.317, 2.162, -1.197], [0.092, 2.771, -1.018], [0.469, 0.067, 0.27], [3.577, -1.877, 1.666], [2.923, -0.617, 0.478], [1.33, -2.239, 2.544], [-1.376, -1.534, 2.443], [-2.75, 0.242, 0.843], [-1.325, 0.146, -2.838], [0.422, 0.517, -2.631], [-0.641, 1.665, -3.492]],
 "forces": [[-0.8, 0.6, -0.6], [0.7, -0.4, 0.0], [-0.6, 0.1, 0.4], [0.1, 0.2, -0.3], [0.1, -0.3, 0.0], [0.5, 1.1, 1.9], [-8.2, -13.3, -7.0], [96.7, 94.7, 9.3], [-1.1, 2.6, 2.0], [0.7, -3.3, -5.4], [0.1, 0.0, 0.2], [0.4, -0.2, 0.3], [0.0, -0.2, 0.4], [0.0, 0.1, -0.1], [0.0, -0.1, 0.0], [-0.1, 0.1, 0.1], [-58.1, -60.6, -10.7], [-24.5, -1.0, -2.6], [-6.1, -19.8, 12.1]]}

Bond to hydrogen, length, relaxed length, force on H away from its neighbour:
C1–H12 1.078 1.078 0.5
C1–H13 1.080 1.080 -0.4
C2–H14 1.082 1.082 -0.1
C4–H15 1.075 1.075 0.1
C5–H16 1.074 1.074 0.1
C8–H17 0.999 1.086 84.6
C8–H18 1.121 1.086 -23.1
C8–H19 1.122 1.089 -22.6

# CNC(=O)[C@H](N)OC

Energy above the relaxed shape: 5.6 kcal/mol

{"atoms": ["C", "N", "C", "O", "C", "N", "O", "C", "H", "H", "H", "H", "H", "H", "H", "H", "H", "H"],
 "positions": [[0.112, -0.978, 2.519], [-0.283, -0.766, 1.145], [0.629, -0.599, 0.172], [1.836, -0.656, 0.35], [0.019, -0.386, -1.226], [0.988, 0.221, -2.135], [-1.206, 0.325, -1.136], [-1.043, 1.701, -0.823], [0.411, -0.047, 3.002], [0.957, -1.659, 2.545], [-0.72, -1.414, 3.066], [-1.242, -0.588, 0.902], [-0.292, -1.368, -1.593], [0.981, -0.111, -3.001], [1.908, 0.135, -1.653], [-2.045, 2.099, -0.689], [-0.533, 2.227, -1.624], [-0.476, 1.835, 0.103]],
 "forces": [[0.3, 0.2, 0.8], [-1.6, 0.3, -1.7], [4.2, 3.4, -3.8], [-0.1, 0.2, -0.9], [3.1, 1.9, -24.5], [12.3, 35.7, 145.4], [2.1, 0.5, 0.3], [-0.4, -0.5, 0.4], [-0.2, -0.3, -0.2], [0.2, -0.2, 0.0], [0.2, 0.2, -0.3], [0.7, -0.1, 0.2], [-1.2, -0.6, 2.5], [-0.3, -43.7, -96.4], [-20.1, 2.7, -21.1], [0.4, 0.2, -0.2], [0.4, 0.0, -0.5], [0.0, -0.1, 0.1]]}

Bond to hydrogen, length, relaxed length, force on H away from its neighbour:
C1–H9 1.091 1.091 -0.4
C1–H10 1.086 1.086 0.3
C1–H11 1.087 1.087 -0.4
N2–H12 1.005 1.005 -0.7
C5–H13 1.093 1.093 0.0
N6–H14 0.927 1.008 105.7
N6–H15 1.042 1.012 -27.7
C8–H16 1.086 1.086 -0.3
C8–H17 1.086 1.086 0.6
C8–H18 1.094 1.094 0.1

# CN(C)C(=O)Cc1ccc(C(F)(F)F)cc1

Energy above the relaxed shape: 53.4 kcal/mol

{"atoms": ["C", "N", "C", "C", "O", "C", "C", "C", "C", "C", "C", "F", "F", "F", "C", "C", "H", "H", "H", "H", "H", "H", "H", "H", "H", "H", "H", "H"],
 "positions": [[-3.628, -0.557, -0.828], [-2.23, -0.765, -1.147], [-1.613, -1.897, -0.491], [-1.553, 0.224, -1.792], [-2.266, 1.555, -2.292], [-0.061, 0.036, -2.01], [0.728, 0.3, -0.75], [0.42, 1.399, 0.053], [1.143, 1.656, 1.209], [2.189, 0.812, 1.57], [2.94, 1.052, 2.845], [2.948, 2.343, 3.188], [2.397, 0.381, 3.873], [4.214, 0.654, 2.757], [2.51, -0.284, 0.78], [1.778, -0.535, -0.375], [-4.001, 0.275, -1.412], [-4.193, -1.46, -1.062], [-3.752, -0.335, 0.234], [-0.61, -2.071, -0.861], [-1.558, -1.74, 0.589], [-2.209, -2.789, -0.679], [0.171, -0.955, -2.397], [0.208, 0.764, -2.774], [-0.39, 2.057, -0.236], [0.901, 2.51, 1.824], [3.326, -0.934, 1.061], [2.031, -1.388, -0.991]],
 "forces": [[-8.0, -0.5, -0.3], [7.9, 44.0, -18.3], [5.2, -4.7, -0.4], [-77.6, 101.1, -35.8], [84.7, -161.7, 62.4], [-13.1, 16.0, -4.5], [0.6, 0.9, 3.3], [-1.5, 1.7, -0.3], [0.7, -0.7, 0.1], [0.0, 0.2, 0.2], [0.2, 0.5, 0.6], [-0.1, -0.2, -0.1], [-0.1, 0.0, -0.2], [-0.1, -0.2, -0.1], [0.0, -0.2, -0.5], [-0.6, 0.1, -0.2], [2.1, 2.2, -1.4], [1.6, 0.0, 0.3], [2.0, -0.4, -0.7], [-0.1, 0.3, 0.1], [-0.8, 1.9, -1.0], [-1.0, 1.4, -0.6], [-2.9, -0.4, -0.4], [0.9, 0.2, -0.4], [-0.3, -0.5, -0.7], [0.0, -0.2, -0.3], [-0.1, 0.1, -0.1], [0.3, -0.6, -0.3]]}

Bond to hydrogen, length, relaxed length, force on H away from its neighbour:
C1–H17 1.083 1.083 1.7
C1–H18 1.091 1.091 -0.9
C1–H19 1.092 1.092 -1.0
C3–H20 1.083 1.083 -0.2
C3–H21 1.093 1.093 -0.8
C3–H22 1.089 1.089 -0.5
C6–H23 1.089 1.089 -0.1
C6–H24 1.089 1.089 0.6
C8–H25 1.083 1.083 0.1
C9–H26 1.080 1.080 -0.3
C15–H27 1.080 1.080 -0.2
C16–H28 1.082 1.082 0.7

# CO/C=C/C=C/C=O

Energy above the relaxed shape: 245.1 kcal/mol

{"atoms": ["C", "O", "C", "C", "C", "C", "C", "O", "H", "H", "H", "H", "H", "H", "H", "H"],
 "positions": [[0.274, -2.849, 0.678], [0.978, -2.561, -0.295], [0.986, -1.171, -0.658], [0.14, -0.436, -0.066], [0.001, 1.038, -0.559], [-0.598, 2.268, 0.229], [-0.503, 3.483, -0.254], [-1.273, 4.458, -0.068], [0.206, -4.065, 0.671], [0.358, -2.486, 1.71], [-0.919, -2.976, 0.266], [1.435, -1.086, -1.221], [-0.807, -0.627, 0.944], [0.624, 1.504, -1.199], [-1.374, 1.825, 0.836], [0.233, 3.601, -1.1]],
 "forces": [[-207.4, -185.9, 90.4], [143.4, 101.8, -138.2], [-528.9, -240.9, 685.9], [-149.7, 163.2, 74.9], [-47.5, 53.6, 139.1], [3.4, -272.6, -4.5], [-12.1, 155.9, -90.2], [25.9, -33.0, 11.6], [26.9, 53.6, 21.2], [5.4, 8.2, -13.3], [45.1, 37.5, 37.4], [562.8, 126.0, -703.9], [82.2, 1.7, -81.4], [55.5, 7.3, -65.7], [-4.0, 23.9, 20.4], [-1.1, -0.3, 16.4]]}

Bond to hydrogen, length, relaxed length, force on H away from its neighbour:
C1–H9 1.218 1.084 -55.1
C1–H10 1.097 1.091 -9.4
C1–H11 1.269 1.090 -58.3
C3–H12 0.725 1.082 909.8
C4–H13 1.398 1.080 -114.8
C5–H14 1.007 1.087 79.4
C6–H15 1.080 1.082 4.5
C7–H16 1.128 1.107 -13.1

# CC(=S)OCc1ccncc1

Energy above the relaxed shape: 26.5 kcal/mol

{"atoms": ["C", "C", "S", "O", "C", "C", "C", "C", "N", "C", "C", "H", "H", "H", "H", "H", "H", "H", "H", "H"],
 "positions": [[1.726, 3.11, -0.499], [0.39, 2.55, -0.588], [-0.867, 3.416, -1.182], [0.351, 1.277, -0.283], [-0.871, 0.495, -0.298], [-0.588, -0.862, 0.119], [-0.286, -1.114, 1.368], [-0.068, -2.502, 1.769], [-0.168, -3.504, 0.883], [-0.54, -3.269, -0.404], [-0.767, -1.873, -0.837], [2.074, 2.906, 0.522], [1.8, 4.142, -0.668], [2.395, 2.49, -1.11], [-1.234, 0.594, -1.365], [-1.58, 1.056, 0.318], [-0.165, -0.392, 2.12], [0.212, -2.708, 2.711], [-0.644, -4.108, -1.012], [-1.084, -1.771, -1.783]],
 "forces": [[36.8, -42.5, 31.8], [-40.9, 12.4, -29.8], [-8.0, -1.8, 4.8], [20.3, -25.7, 20.9], [-13.9, 72.7, -52.8], [-28.6, -1.7, -89.6], [31.6, -100.4, 86.1], [-27.3, 56.7, -116.8], [-4.8, -5.7, -0.6], [5.1, 109.7, 47.9], [36.0, -99.1, 97.5], [2.1, 3.4, -0.5], [-2.1, 26.1, -13.2], [-1.4, 10.3, -3.4], [2.6, -9.6, 26.6], [-1.5, -8.0, 1.9], [0.7, 24.8, 14.7], [19.5, -21.4, 71.6], [-3.9, -24.0, -24.0], [-22.2, 23.7, -73.3]]}

Bond to hydrogen, length, relaxed length, force on H away from its neighbour:
C1–H12 1.098 1.090 -0.4
C1–H13 1.048 1.084 27.7
C1–H14 1.098 1.089 -4.8
C5–H15 1.131 1.089 -26.8
C5–H16 1.094 1.091 -2.1
C7–H17 1.049 1.081 27.7
C8–H18 1.004 1.083 77.0
C10–H19 1.041 1.083 33.7
C11–H20 1.003 1.082 78.6

# Cc1ccc(C/N=C/C(C)(C)C)cc1

Energy above the relaxed shape: 15.0 kcal/mol

{"atoms": ["C", "C", "C", "C", "C", "C", "N", "C", "C", "C", "C", "C", "C", "C", "H", "H", "H", "H", "H", "H", "H", "H", "H", "H", "H", "H", "H", "H", "H", "H", "H", "H", "H"],
 "positions": [[4.553, 1.966, 2.052], [3.439, 1.037, 1.679], [2.584, 0.514, 2.624], [1.539, -0.348, 2.235], [1.388, -0.678, 0.857], [0.257, -1.652, 0.493], [-0.512, -1.138, -0.598], [-1.719, -0.895, -0.393], [-2.683, -0.291, -1.367], [-3.241, 0.99, -0.821], [-1.946, 0.065, -2.715], [-3.809, -1.305, -1.68], [2.209, -0.205, -0.067], [3.277, 0.664, 0.327], [4.495, 2.908, 1.554], [4.593, 2.094, 3.099], [5.568, 1.499, 1.768], [2.671, 0.734, 3.629], [0.909, -0.753, 3.002], [-0.353, -1.868, 1.355], [0.706, -2.595, 0.11], [-2.149, -1.181, 0.579], [-3.756, 0.764, 0.131], [-2.492, 1.689, -0.591], [-3.974, 1.443, -1.444], [-1.492, -0.826, -3.158], [-1.116, 0.796, -2.525], [-2.647, 0.498, -3.385], [-4.338, -1.585, -0.76], [-4.52, -0.813, -2.366], [-3.427, -2.197, -2.12], [2.098, -0.449, -1.124], [3.913, 1.061, -0.397]],
 "forces": [[40.9, -38.4, -21.5], [11.3, 0.5, -33.5], [-34.8, -31.1, -40.9], [28.8, 15.4, -24.2], [-66.4, -43.7, 74.3], [30.6, -9.0, -14.6], [19.4, 12.1, -22.2], [-31.0, -3.3, 16.2], [20.5, -5.3, -51.6], [-25.2, -26.6, 40.0], [24.6, -6.9, 37.1], [-8.0, 29.3, 13.9], [73.8, 49.5, -40.2], [-47.0, -23.1, 32.0], [-2.8, 15.3, -6.4], [-0.9, 8.7, 26.8], [-33.8, 15.8, 6.7], [8.2, 13.5, 44.4], [-8.6, -4.7, 0.1], [-5.8, -3.2, 12.5], [-3.5, 9.5, 10.8], [-5.2, 4.4, 2.0], [2.2, 4.3, -4.9], [25.5, 21.8, 3.3], [-11.7, 6.2, -18.3], [-2.8, 3.1, 0.6], [-17.7, -14.6, -2.8], [-14.3, 8.5, -15.3], [0.0, 2.4, -4.0], [4.7, -8.7, 6.2], [7.8, -14.1, -10.3], [-1.5, 0.0, 8.3], [22.9, 12.5, -24.4]]}

Bond to hydrogen, length, relaxed length, force on H away from its neighbour:
C1–H15 1.067 1.089 16.6
C1–H16 1.056 1.088 27.6
C1–H17 1.153 1.091 -37.8
C3–H18 1.032 1.083 46.8
C4–H19 1.072 1.083 6.9
C6–H20 1.078 1.097 13.9
C6–H21 1.112 1.093 -13.2
C8–H22 1.101 1.100 2.7
C10–H23 1.106 1.091 -6.1
C10–H24 1.050 1.090 33.4
C10–H25 1.063 1.090 21.4
C11–H26 1.094 1.089 -3.9
C11–H27 1.122 1.089 -23.1
C11–H28 1.062 1.091 22.6
C12–H29 1.098 1.090 -4.0
C12–H30 1.104 1.092 -10.8
C12–H31 1.065 1.090 18.9
C13–H32 1.090 1.081 -7.9
C14–H33 1.042 1.083 35.7

# CC(=O)C[C@H]1CCN1

Energy above the relaxed shape: 87.6 kcal/mol

{"atoms": ["C", "C", "O", "C", "C", "C", "C", "N", "H", "H", "H", "H", "H", "H", "H", "H", "H", "H", "H"],
 "positions": [[2.841, -0.336, -1.283], [1.515, -0.657, -0.982], [0.744, -1.526, -1.502], [0.85, -0.137, 0.314], [-0.649, -0.313, 0.513], [-1.494, 0.565, 1.494], [-2.385, 0.782, 0.586], [-1.41, 0.297, -0.476], [3.454, -0.215, -0.395], [2.794, 0.713, -1.729], [3.114, -0.872, -2.138], [1.026, 1.022, 0.234], [1.335, -0.353, 1.193], [-0.808, -1.4, 0.684], [-0.96, 1.379, 1.879], [-1.755, 0.009, 2.453], [-3.382, -0.179, 0.532], [-3.033, 1.616, 0.402], [-1.744, -0.222, -1.388]],
 "forces": [[26.8, 81.4, -31.9], [-164.3, -97.3, 66.0], [65.4, 47.8, -11.0], [-0.9, 106.0, -42.6], [36.3, -40.1, 22.0], [172.1, -92.7, 225.4], [-229.0, -73.3, -229.5], [-74.1, 30.5, -97.5], [6.8, -13.1, -6.5], [1.1, -18.4, 16.3], [30.2, -31.6, -15.6], [-9.1, -36.2, 6.2], [37.8, -24.6, 44.1], [-8.7, 8.8, -1.4], [22.5, 36.2, 3.1], [-1.9, 14.0, -26.5], [57.5, 53.8, 15.9], [11.2, 20.8, 0.7], [20.5, 27.7, 62.7]]}

Bond to hydrogen, length, relaxed length, force on H away from its neighbour:
C1–H9 1.086 1.090 -2.9
C1–H10 1.141 1.091 -23.3
C1–H11 1.045 1.087 36.8
C4–H12 1.175 1.093 -37.5
C4–H13 1.027 1.095 60.8
C5–H14 1.112 1.093 -7.6
C6–H15 1.047 1.088 40.8
C6–H16 1.139 1.086 -28.7
C7–H17 1.386 1.094 -79.3
C7–H18 1.072 1.087 9.3
N8–H19 1.101 1.011 -71.2